Computed bond strengths (gas phase, 298.15 K, ±0.5 kcal/mol)

COCOC(=O)C(O)C(F)(F)F

| bond | radicals formed | bond dissociation enthalpy (kcal/mol) |
| --- | --- | --- |
| C-O | [CH3] + [O]COC(=O)C(O)C(F)(F)F | 84.0 |
| C-O | C[O] + [CH2]OC(=O)C(O)C(F)(F)F | 90.4 |
| C-O | [CH2]OC + [O]C(=O)C(O)C(F)(F)F | 94.6 |
| C-O | COC[O] + O=[C]C(O)C(F)(F)F | 99.6 |
| C-C | COCO[C]=O + O[CH]C(F)(F)F | 86.6 |
| C-O | COCOC(=O)[CH]C(F)(F)F + [OH] | 94.5 |
| C-C | COCOC(=O)[CH]O + F[C](F)F | 80.9 |
| C-F | COCOC(=O)C(O)[C](F)F + [F] | 126.7 |
| C-H | [CH2]OCOC(=O)C(O)C(F)(F)F + [H] | 98.8 |
| C-H | CO[CH]OC(=O)C(O)C(F)(F)F + [H] | 99.0 |
| C-H | COCOC(=O)[C](O)C(F)(F)F + [H] | 90.5 |
| O-H | COCOC(=O)C([O])C(F)(F)F + [H] | 113.0 |

O=C(OCO)c1cccc(O)c1

| bond | radicals formed | bond dissociation enthalpy (kcal/mol) |
| --- | --- | --- |
| C-O | O=[C]c1cccc(O)c1 + [O]CO | 99.6 |
| C-O | [O]C(=O)c1cccc(O)c1 + [CH2]O | 93.3 |
| C-O | [CH2]OC(=O)c1cccc(O)c1 + [OH] | 100.4 |
| C-C | O=[C]OCO + Oc1c[c]ccc1 | 108.8 |
| C-O | O=C(OCO)c1c[c]ccc1 + [OH] | 111.9 |
| C-H | O=C(O[CH]O)c1cccc(O)c1 + [H] | 97.9 |
| O-H | [O]COC(=O)c1cccc(O)c1 + [H] | 107.6 |
| C-H | O=C(OCO)c1[c]ccc(O)c1 + [H] | 114.9 |
| C-H | O=C(OCO)c1c[c]cc(O)c1 + [H] | 113.1 |
| C-H | O=C(OCO)c1cc[c]c(O)c1 + [H] | 113.9 |
| O-H | [O]c1cccc(C(=O)OCO)c1 + [H] | 89.3 |
| C-H | O=C(OCO)c1[c]c(O)ccc1 + [H] | 114.7 |